Tautomeric equilibria (calculated, isolated molecules, 298.15 K, from a machine-learned potential, ±0.018 eV)

tautomer A	tautomer B	ΔH (A to B) (eV)	ΔG (A to B) (eV)
CC(=O)N=CCC=[N+]=[N-]	CC(=O)NC=CC=[N+]=[N-]	-0.495	-0.505
C=C(O)NC=CC=[N+]=[N-]	CC(=O)NC=CC=[N+]=[N-]	-1.094	-1.144
C=C(O)N=CCC=[N+]=[N-]	CC(=O)NC=CC=[N+]=[N-]	-1.137	-1.183
CC(O)=NC=CC=[N+]=[N-]	CC(=O)NC=CC=[N+]=[N-]	-0.454	-0.478